# Computed enthalpies of isomers (isolated molecules, 298.15 K)

## C14H15N (±3 kJ/mol)

isomer,enthalpy above the lowest of these (kJ/mol)
c1ccc(Cc2ccc(C3CC3)[nH]2)cc1,108
Cc1ccc(-c2ccc(C3CC3)[nH]2)cc1,90
C=CCc1ccc(Cc2ccccc2)[nH]1,82
CCc1ncccc1-c1ccc(C)cc1,0

## C3H7NOS (±0.7 kJ/mol)

isomer,enthalpy above the lowest of these (kJ/mol)
OC[C@@H]1C[N@]1S,8
OC[C@@H]1C[N@@]1S,0